**Calculated geometry and vibrations of CC(=O)/C=N/COC(F)(F)F, C5H6F3NO2 (gas phase, Å, at the energy minimum)**

17
CC(=O)/C=N/COC(F)(F)F C5H6F3NO2
C -1.499 -0.267 2.611
C -0.910 -1.218 1.614
O -1.088 -2.417 1.645
C -0.057 -0.660 0.515
N 0.205 0.581 0.486
C 1.036 1.122 -0.544
O 1.535 0.173 -1.500
C 0.913 0.172 -2.687
F 1.408 -0.806 -3.418
F 1.082 1.322 -3.348
F -0.409 -0.008 -2.572
H -2.172 0.424 2.105
H -2.036 -0.831 3.366
H -0.715 0.336 3.065
H 0.306 -1.385 -0.211
H 1.915 1.554 -0.073
H 0.484 1.908 -1.054

Harmonic vibrations (cm^-1): 39, 44, 54, 114, 151, 157, 207, 224, 288, 415, 441, 506, 510, 553, 580, 622, 668, 693, 836, 870, 935, 1023, 1041, 1057, 1073, 1103, 1198, 1247, 1286, 1312, 1345, 1348, 1404, 1432, 1469, 1476, 1498, 1710, 1759, 3057, 3089, 3117, 3129, 3146, 3174
Zero-point energy: 73.5 kcal/mol
Entropy at 298.15 K (vibrations below 60 cm^-1 counted as 60): 441.2 J/(mol K)
Rotational constants (GHz): 2.489, 0.515, 0.472